A distorted molecule: calculated positions (Å) and forces (eV/Å, ±0.009); atoms in the order of the SMILES, hydrogens last

COC[C@@H](F)Cc1ccc(C)cc1:

Energy above the relaxed shape: 2.24 eV

atom x y z Fx Fy Fz
C1 3.48 0.18 -0.52 -0.05 0.10 0.06
O2 2.71 -0.89 -0.02 -0.38 -0.30 0.23
C3 2.04 -0.53 1.17 0.05 3.06 -0.94
C4 0.99 -1.44 1.50 5.92 -9.07 2.89
F5 0.53 -1.32 2.76 -1.66 1.75 0.92
C6 0.13 -2.08 0.54 -2.27 1.08 -1.40
C7 -0.70 -0.92 0.06 -1.08 -0.14 -0.98
C8 -0.41 -0.28 -1.14 -0.01 0.08 0.01
C9 -1.16 0.82 -1.56 0.04 0.02 0.02
C10 -2.22 1.31 -0.79 -0.02 0.00 0.01
C11 -3.00 2.51 -1.24 -0.03 -0.02 -0.01
C12 -2.51 0.66 0.40 0.01 0.06 0.02
C13 -1.77 -0.44 0.83 0.04 0.03 -0.02
H14 3.96 -0.17 -1.43 -0.01 -0.04 0.02
H15 2.84 1.04 -0.76 0.03 -0.02 0.00
H16 4.24 0.49 0.20 -0.01 -0.01 -0.01
H17 1.42 0.35 1.01 0.73 1.19 -0.38
H18 2.76 -0.31 1.97 -0.34 -0.33 0.10
H19 1.79 -2.56 1.81 -1.46 2.25 -1.09
H20 0.66 -2.52 -0.31 0.30 0.21 0.33
H21 -0.50 -2.85 0.97 0.23 0.13 0.22
H22 0.41 -0.64 -1.74 -0.01 -0.02 -0.03
H23 -0.92 1.30 -2.50 0.00 0.00 0.00
H24 -2.51 3.43 -0.92 0.00 0.01 0.00
H25 -4.00 2.50 -0.81 0.02 0.00 -0.01
H26 -3.09 2.54 -2.32 0.01 0.00 0.02
H27 -3.33 1.01 1.01 0.00 0.00 -0.01
H28 -2.01 -0.92 1.76 -0.04 -0.02 0.01